A distorted molecule: computed forces (hartree/bohr, ±0.00018) and positions (bohr); atoms in the order of the SMILES, hydrogens last

**CO/C=C/[C@H]1C[C@@H]1CO**

Energy above the relaxed shape: 0.0098 hartree

{"atoms": ["C", "O", "C", "C", "C", "C", "C", "C", "O", "H", "H", "H", "H", "H", "H", "H", "H", "H", "H", "H", "H"],
 "forces": [[-0.0196, -0.0184, -0.0485], [0.0104, -0.0083, 0.0212], [-0.0008, 0.0097, -0.0017], [0.0062, -0.011, 0.0255], [0.0172, -0.0332, -0.0083], [0.0093, 0.0219, 0.0016], [-0.0069, 0.0023, 0.0078], [-0.0021, 0.0347, -0.0369], [0.012, -0.0216, 0.0236], [0.0034, 0.0026, 0.0014], [-0.0025, 0.0037, 0.0054], [0.0104, 0.0191, 0.017], [0.004, -0.0051, 0.0059], [-0.0131, 0.0075, -0.0225], [-0.0147, 0.0113, 0.0083], [-0.0082, -0.0043, 0.0038], [0.001, -0.0028, -0.0059], [-0.0002, 0.0001, 0.0006], [0.0049, -0.0113, 0.0132], [-0.0058, -0.007, 0.0007], [-0.0051, 0.0101, -0.0122]],
 "positions": [[2.943, 3.409, -5.128], [3.977, 2.515, -2.938], [2.359, 1.376, -1.314], [-0.114, 1.037, -1.639], [-1.719, -0.143, 0.348], [-2.529, -2.947, 0.079], [-0.679, -2.188, 2.081], [-1.48, -2.222, 4.856], [-0.081, -0.42, 6.239], [4.44, 4.21, -6.268], [1.472, 4.811, -4.857], [2.07, 1.816, -6.321], [3.303, 0.905, 0.409], [-0.996, 1.619, -3.308], [-3.12, 1.031, 1.145], [-4.43, -3.359, 0.606], [-1.796, -3.955, -1.514], [1.262, -2.739, 1.751], [-1.226, -4.066, 5.609], [-3.463, -1.671, 4.934], [-0.15, 1.193, 5.484]]}